Computed conformers (isolated molecules, atoms numbered as in the SMILES, hydrogens last, ±0.4 kJ/mol):

CP(C)c1nccnc1B(O)O

conformer: shape, ΔE (kJ/mol)
- 1: C1-P2-C4-N5 -51°; N8-C9-B10-O11 -180°; C9-B10-O11-H21 0°; C9-B10-O12-H22 0°; hydrogen bond O12-H···N8 2.13 Å, 0.0
- 2: C1-P2-C4-N5 8°; N8-C9-B10-O11 2°; C9-B10-O11-H21 -1°; C9-B10-O12-H22 -178°; hydrogen bond O11-H···N8 2.13 Å, 6.4
- 3: C1-P2-C4-N5 50°; N8-C9-B10-O11 0°; C9-B10-O11-H21 180°; C9-B10-O12-H22 0°, 14.7
- 4: C1-P2-C4-N5 84°; N8-C9-B10-O11 65°; C9-B10-O11-H21 -178°; C9-B10-O12-H22 -179°, 37.7

C=CCC(=O)C[C@H](O)C#N

- 1: C1-C2-C3-C4 116°; C2-C3-C4-O5 97°; C3-C4-C6-C7 157°; C4-C6-C7-O8 61°; C6-C7-O8-H19 -56°; hydrogen bond O8-H···O5 1.99 Å, 0.0
- 2: C1-C2-C3-C4 -114°; C2-C3-C4-O5 -91°; C3-C4-C6-C7 -169°; C4-C6-C7-O8 -63°; C6-C7-O8-H19 65°; hydrogen bond O8-H···O5 2.08 Å, 1.9

CC(=O)c1cccc(C#N)c1CN

- 1: C1-C2-C4-C5 29°; C8-C11-C12-N13 92°; C11-C12-N13-H22 61°, 0.0
- 2: C1-C2-C4-C5 -28°; C8-C11-C12-N13 -91°; C11-C12-N13-H22 162°; hydrogen bond N13-H···O3 2.29 Å, 1.9
- 3: C1-C2-C4-C5 -24°; C8-C11-C12-N13 122°; C11-C12-N13-H22 98°; hydrogen bond N13-H···O3 2.21 Å, 6.4
- 4: C1-C2-C4-C5 -136°; C8-C11-C12-N13 -123°; C11-C12-N13-H22 179°, 8.0

C[S@](=O)[C@H]1N[C@H]1c1ccc(C#N)cc1

- 1: C1-S2-C4-N5 94°; N5-C6-C7-C8 -38°; hydrogen bond N5-H···O3 2.14 Å, 0.0
- 2: C1-S2-C4-N5 -152°; N5-C6-C7-C8 2°, 1.3
- 3: C1-S2-C4-N5 -25°; N5-C6-C7-C8 -42°, 10.9
- 4: C1-S2-C4-N5 -157°; N5-C6-C7-C8 -1°, 12.6

C[S@](=O)[C@@H]1N[C@H]1c1ccc(C#N)cc1

- 1: C1-S2-C4-N5 146°; N5-C6-C7-C8 -168°, 0.0
- 2: C1-S2-C4-N5 -88°; N5-C6-C7-C8 8°, 13.7
- 3: C1-S2-C4-N5 -79°; N5-C6-C7-C8 -56°, 20.3

CCN(C)[C@]1([Si](C)(C)CS(N)(=O)=O)CC[C@]2(C)CC[C@H](OC)[C@H]2C1

- 1: C1-C2-N3-C4 77°; C2-N3-C5-Si6 -76°; N3-C5-Si6-C7 -83°; C5-Si6-C9-S10 73°; Si6-C9-S10-N11 173°; N3 on C5 axial; Si6 on C5 equatorial; C17 on C16 axial; C18 on C16 equatorial; C20 on C23 equatorial, 0.0
- 2: C1-C2-N3-C4 -78°; C2-N3-C5-Si6 50°; N3-C5-Si6-C7 171°; C5-Si6-C9-S10 161°; Si6-C9-S10-N11 169°; N3 on C5 axial; Si6 on C5 equatorial; C17 on C16 axial; C18 on C16 equatorial; C20 on C23 equatorial, 6.8
- 3: C1-C2-N3-C4 55°; C2-N3-C5-Si6 -84°; N3-C5-Si6-C7 -62°; C5-Si6-C9-S10 -63°; Si6-C9-S10-N11 -162°; N3 on C5 axial; Si6 on C5 equatorial; C17 on C16 axial; C18 on C16 equatorial; C20 on C23 equatorial, 15.4
- 4: C1-C2-N3-C4 52°; C2-N3-C5-Si6 -83°; N3-C5-Si6-C7 -76°; C5-Si6-C9-S10 91°; Si6-C9-S10-N11 -180°; N3 on C5 axial; Si6 on C5 equatorial; C17 on C16 axial; C18 on C16 equatorial; C20 on C23 equatorial, 16.5
- 5: C1-C2-N3-C4 -154°; C2-N3-C5-Si6 45°; N3-C5-Si6-C7 162°; C5-Si6-C9-S10 90°; Si6-C9-S10-N11 -172°; N3 on C5 axial; Si6 on C5 equatorial; C17 on C16 axial; C18 on C16 equatorial; C20 on C23 equatorial, 18.8